Calculated positions (bohr), a relaxed molecule. Atoms in the order of the SMILES, hydrogens last

CC(=O)O/C=C/C=C/c1ccccc1:

C5=C6 E: O4 and C7 on opposite sides
C7=C8 E: C6 and C9 on opposite sides

atom,x (bohr),y (bohr),z (bohr)
C1,-9.452,-4.522,4.659
C2,-6.776,-3.637,4.878
O3,-5.495,-3.690,6.746
O4,-5.942,-2.762,2.603
C5,-3.476,-1.937,2.485
C6,-2.604,-0.957,0.326
C7,-0.036,-0.071,0.063
C8,0.858,0.954,-2.084
C9,3.417,1.898,-2.524
C10,5.387,1.612,-0.777
C11,7.777,2.551,-1.288
C12,8.266,3.795,-3.557
C13,6.335,4.088,-5.311
C14,3.939,3.143,-4.796
H15,-10.592,-3.096,3.715
H16,-10.187,-4.922,6.526
H17,-9.501,-6.227,3.511
H18,-2.397,-2.154,4.201
H19,-3.860,-0.818,-1.282
H20,1.177,-0.257,1.704
H21,-0.432,1.131,-3.670
H22,5.054,0.635,0.987
H23,9.273,2.305,0.082
H24,10.134,4.522,-3.947
H25,6.690,5.044,-7.079
H26,2.439,3.374,-6.168